**Enthalpies of isomers (calculated, isolated molecules, 298.15 K)**

C14H15N (±0.2 kcal/mol)

isomer	relative enthalpy (kcal/mol)
C#C[C@H]1C=CCC[C@@H]1c1ccc(N)cc1	0.0
C#C[C@H]1C=CCC[C@H]1c1ccc(N)cc1	0.7

C7H5F3N2O (±0.6 kcal/mol)

isomer	relative enthalpy (kcal/mol)
C=Cc1cncnc1OC(F)(F)F	0.0
C=C(OC(F)(F)F)c1ccncn1	1.9
C=Cc1cnc(OC(F)(F)F)cn1	3.8
FC(F)(F)O/N=C/c1ccncc1	25.1
C=Cc1nnccc1OC(F)(F)F	26.7

C6H10F3OP (±0.2 kcal/mol)

isomer	relative enthalpy (kcal/mol)
CP(C)CO/C=C/C(F)(F)F	0.0
CP(C)CO/C=C\C(F)(F)F	3.0